## Proton affinities (computed, isolated molecules, 298.15 K, from a machine-learned potential, ±0.6 kcal/mol)

### COCc1cccc(P(=O)(O)O)c1

ion formed,atom,proton affinity (kcal/mol)
COCc1cccc(P(O)(O)=[OH+])c1,O,213.4
C[OH+]Cc1cccc(P(=O)(O)O)c1,O,197.0
COCc1cccc(P(=O)(O)[OH2+])c1,O,181.1

### CC(C)C1CC(Cc2ccccc2)CCC1=O

ion formed,atom,proton affinity (kcal/mol)
CC(C)C1CC(Cc2ccccc2)CCC1=[OH+],O,206.4